Calculated forces (±0.009 eV/Å), one bond to hydrogen stretched or pressed. Atoms in the order of the SMILES, hydrogens last

molecule,bond,relaxed length (Å),length (Å),"force on H, away from its neighbour (eV/Å)",energy above the relaxed shape (eV)
COCC(=O)/N=C\[S@](C)=O,C3–H14,1.095,1.315,-3.723,0.504